Deprotonation enthalpies (computed, gas phase, 298.15 K, from a machine-learned potential, ±0.4 kcal/mol)

N#CCOC(=O)CF:

ion formed	atom	deprotonation enthalpy (kcal/mol)
N#CCOC(=O)[CH-]F	C	355.9
N#C[CH-]OC(=O)CF	C	356.6

O=C(O)C1CO1:

ion formed	atom	deprotonation enthalpy (kcal/mol)
O=C([O-])C1CO1	O	338.9
O=C(O)[C-]1CO1	C	375.1

C#CC(C)=N:

ion formed	atom	deprotonation enthalpy (kcal/mol)
[C-]#CC(C)=N	C	365.3